Tautomeric equilibria, calculated (gas phase, 298.15 K, machine-learned potential, ±0.4 kcal/mol)

| tautomer A | tautomer B | ΔH (A to B) (kcal/mol) | ΔG (A to B) (kcal/mol) |
| --- | --- | --- | --- |
| NCOC(=O)C(O)O | NCOC(O)C(=O)O | -0.4 | 1.2 |
| NCOC(=O)C(O)O | NCOC(O)=C(O)O | 27.2 | 27.5 |
| NCCC=CC(=O)CN | NCC=CCC(=O)CN | 2.4 | 2.4 |
| NCCC=CC(=O)CN | N=CC(O)CC=CCN | 9.3 | 10.2 |
| NCCC=CC(=O)CN | NC=C(O)CC=CCN | 9.3 | 10.0 |
| NCCC=CC(=O)CN | N=CC(O)C=CCCN | 9.5 | 10.6 |
| N#CN1CC(N)CC1=O | N#CN1CC(N)C=C1O | 22.4 | 22.1 |
| N#CCNC(=O)CC#N | N#CC=C(O)NCC#N | 15.3 | 15.6 |
| N#CCNC(=O)CC#N | N#CCN=C(O)CC#N | 13.9 | 14.7 |